# Conformers, calculated (isolated molecules, atoms numbered as in the SMILES, hydrogens last, ±0.004 eV)

## O=C(Nc1ccccc1)c1oc(B(O)O)cc1/C=N\O

conformer	shape	energy above the lowest (eV)
1	O1-C2-N3-C4 -1°; C2-N3-C4-C5 -3°; O1-C2-C10-O11 178°; O11-C12-B13-O14 -1°; C12-B13-O14-H27 0°	0.000
2	O1-C2-N3-C4 0°; C2-N3-C4-C5 179°; O1-C2-C10-O11 179°; O11-C12-B13-O14 180°; C12-B13-O14-H27 180°	0.028
3	O1-C2-N3-C4 -3°; C2-N3-C4-C5 174°; O1-C2-C10-O11 -33°; O11-C12-B13-O14 1°; C12-B13-O14-H27 1°	0.181

## C=C(C)C(=C)/C=C\C(C)(C)C

conformer	shape	energy above the lowest (eV)
1	C1-C2-C4-C5 -177°; C2-C4-C6-C7 -108°; C6-C7-C8-C9 142°	0.000
2	C1-C2-C4-C5 -176°; C2-C4-C6-C7 -110°; C6-C7-C8-C9 136°	0.000
3	C1-C2-C4-C5 -177°; C2-C4-C6-C7 -104°; C6-C7-C8-C9 127°	0.000
4	C1-C2-C4-C5 178°; C2-C4-C6-C7 101°; C6-C7-C8-C9 120°	0.001

## C[C@](C/C=N/O)(CNO)[C@@H]1[C@@H](CO)C[C@@H]2CNC[C@]21F

conformer	shape	energy above the lowest (eV)
1	C1-C2-C3-C4 -43°; C2-C3-C4-N5 -126°; C4-N5-O6-H27 180°; C1-C2-C7-N8 71°; C2-C7-N8-O9 99°; hydrogen bond O9-H···N5 1.94 Å	0.000
2	C1-C2-C3-C4 -65°; C2-C3-C4-N5 -105°; C4-N5-O6-H27 179°; C1-C2-C7-N8 175°; C2-C7-N8-O9 162°; hydrogen bond O9-H···O13 2.25 Å	0.043
3	C1-C2-C3-C4 39°; C2-C3-C4-N5 138°; C4-N5-O6-H27 178°; C1-C2-C7-N8 -179°; C2-C7-N8-O9 -173°	0.053
4	C1-C2-C3-C4 69°; C2-C3-C4-N5 -100°; C4-N5-O6-H27 177°; C1-C2-C7-N8 63°; C2-C7-N8-O9 77°	0.077
5	C1-C2-C3-C4 -46°; C2-C3-C4-N5 -109°; C4-N5-O6-H27 179°; C1-C2-C7-N8 -61°; C2-C7-N8-O9 176°	0.102

## C[C@](C/C=N\O)(CNO)[C@H]1[C@H](CO)C[C@H]2CNC[C@@]21F

conformer	shape	energy above the lowest (eV)
1	C1-C2-C3-C4 50°; C2-C3-C4-N5 143°; C4-N5-O6-H27 -179°; C1-C2-C7-N8 178°; C2-C7-N8-O9 -93°	0.000
2	C1-C2-C3-C4 -60°; C2-C3-C4-N5 -131°; C4-N5-O6-H27 -179°; C1-C2-C7-N8 176°; C2-C7-N8-O9 -106°; hydrogen bond O9-H···O6 2.02 Å	0.004
3	C1-C2-C3-C4 -60°; C2-C3-C4-N5 -103°; C4-N5-O6-H27 -179°; C1-C2-C7-N8 -62°; C2-C7-N8-O9 -174°	0.026
4	C1-C2-C3-C4 -65°; C2-C3-C4-N5 103°; C4-N5-O6-H27 178°; C1-C2-C7-N8 160°; C2-C7-N8-O9 84°	0.046
5	C1-C2-C3-C4 -175°; C2-C3-C4-N5 -148°; C4-N5-O6-H27 178°; C1-C2-C7-N8 68°; C2-C7-N8-O9 -179°	0.051